Computed conformers (isolated molecules, atoms numbered as in the SMILES, hydrogens last, ±0.1 kcal/mol)

CP(C)[C@H]1CC[C@H](/N=C(/c2ccccc2)C(C)(C)C)COC1:

conformer	shape	relative energy (kcal/mol)
1	C1-P2-C4-C5 78°; C6-C7-N8-C9 118°; N8-C9-C10-C11 -70°; N8-C9-C16-C17 -62°	0.00
2	C1-P2-C4-C5 -167°; C6-C7-N8-C9 119°; N8-C9-C10-C11 -104°; N8-C9-C16-C17 -176°	0.83
3	C1-P2-C4-C5 -57°; C6-C7-N8-C9 118°; N8-C9-C10-C11 108°; N8-C9-C16-C17 -63°	1.41
4	C1-P2-C4-C5 61°; C6-C7-N8-C9 121°; N8-C9-C10-C11 -66°; N8-C9-C16-C17 -65°	1.54
5	C1-P2-C4-C5 78°; C6-C7-N8-C9 148°; N8-C9-C10-C11 -89°; N8-C9-C16-C17 -10°	2.70

CP(C)[C@H]1CC[C@H](/N=C(\c2ccccc2)C(C)(C)C)COC1:

conformer	shape	relative energy (kcal/mol)
1	C1-P2-C4-C5 -87°; C6-C7-N8-C9 128°; N8-C9-C10-C11 -89°; N8-C9-C16-C17 -1°	0.00
2	C1-P2-C4-C5 43°; C6-C7-N8-C9 120°; N8-C9-C10-C11 -89°; N8-C9-C16-C17 -122°	0.18
3	C1-P2-C4-C5 43°; C6-C7-N8-C9 128°; N8-C9-C10-C11 88°; N8-C9-C16-C17 -120°	0.19
4	C1-P2-C4-C5 -62°; C6-C7-N8-C9 103°; N8-C9-C10-C11 92°; N8-C9-C16-C17 -124°	0.37
5	C1-P2-C4-C5 77°; C6-C7-N8-C9 120°; N8-C9-C10-C11 88°; N8-C9-C16-C17 120°	0.94

CP(C)[C@H]1CC[C@@H](/N=C(\c2ccccc2)C(C)(C)C)COC1:

conformer	shape	relative energy (kcal/mol)
1	C1-P2-C4-C5 173°; C6-C7-N8-C9 -103°; N8-C9-C10-C11 -91°; N8-C9-C16-C17 -122°	0.00
2	C1-P2-C4-C5 77°; C6-C7-N8-C9 -138°; N8-C9-C10-C11 -91°; N8-C9-C16-C17 1°	0.07
3	C1-P2-C4-C5 -41°; C6-C7-N8-C9 -137°; N8-C9-C10-C11 -90°; N8-C9-C16-C17 -118°	0.34
4	C1-P2-C4-C5 61°; C6-C7-N8-C9 -107°; N8-C9-C10-C11 -89°; N8-C9-C16-C17 -2°	1.07
5	C1-P2-C4-C5 60°; C6-C7-N8-C9 -138°; N8-C9-C10-C11 -89°; N8-C9-C16-C17 -5°	1.11

O=C(Oc1ccnnn1)N1CCCCC1:

conformer	shape	relative energy (kcal/mol)
1	O1-C2-O3-C4 3°; C2-O3-C4-C5 37°; O1-C2-N10-C11 169°	0.00
2	O1-C2-O3-C4 -6°; C2-O3-C4-C5 -31°; O1-C2-N10-C11 -6°	0.03
3	O1-C2-O3-C4 4°; C2-O3-C4-C5 35°; O1-C2-N10-C11 0°	0.18
4	O1-C2-O3-C4 -6°; C2-O3-C4-C5 -33°; O1-C2-N10-C11 176°	0.22
5	O1-C2-O3-C4 -23°; C2-O3-C4-C5 117°; O1-C2-N10-C11 171°	1.88

C1CC[C@H]2S[C@H]3NCCC[C@H]3C[C@H]2C1:

conformer	shape	relative energy (kcal/mol)
1	S5 on C4 axial; C12 on C13 equatorial; C3 on C4 equatorial; N7 on C6 equatorial; C10 on C11 axial; C14 on C13 axial; S5 on C6 axial; C12 on C11 equatorial	0.00
2	differs in other angles	4.15
3	differs in other angles	6.41
4	differs in other angles	7.68

C1CC[C@H]2S[C@H]3NCCC[C@@H]3C[C@H]2C1:

conformer	shape	relative energy (kcal/mol)
1	differs in other angles	0.00
2	differs in other angles	3.88
3	differs in other angles	5.25
4	differs in other angles	6.55